## Bond lengths and angles, computed (gas phase, atoms numbered as in the SMILES, hydrogens last)

### N#C[C@](N)(Cc1ccncc1)[N+](=O)[O-]

bond: length (Å)
N1#C2: 1.155
C2-C3: 1.470
C3-N4: 1.407
C3-C5: 1.538
C5-C6: 1.503
C6:C7: 1.393
C7:C8: 1.390
C8:N9: 1.334
N9:C10: 1.335
C10:C11: 1.390
C3-N12: 1.582
N12=O13: 1.214
N12-O14: 1.217
C11:C6: 1.392
N4-H15: 1.011
N4-H16: 1.010
C5-H17: 1.088
C5-H18: 1.087
C7-H19: 1.082
C8-H20: 1.082
C10-H21: 1.082
C11-H22: 1.082

angle: value (degrees)
N1-C2-C3: 178.6
C2-C3-N4: 110.5
C2-C3-C5: 110.4
C2-C3-N12: 104.7
N4-C3-C5: 112.5
N4-C3-N12: 112.5
C5-C3-N12: 105.9
C3-C5-C6: 112.0
C5-C6-C7: 121.2
C5-C6-C11: 121.3
C7-C6-C11: 117.6
C6-C7-C8: 119.1
C7-C8-N9: 123.7
C8-N9-C10: 116.8

### N#C[C@](N)(Cc1ccncc1)c1ccc(N)cc1

bond: length (Å)
N1#C2: 1.157
C2-C3: 1.483
C3-N4: 1.462
C3-C5: 1.550
C5-C6: 1.500
C6:C7: 1.393
C7:C8: 1.389
C8:N9: 1.336
N9:C10: 1.335
C10:C11: 1.390
C3-C12: 1.518
C12:C13: 1.392
C13:C14: 1.388
C14:C15: 1.395
C15-N16: 1.393
C15:C17: 1.398
C17:C18: 1.386
C11:C6: 1.391
C18:C12: 1.395
N4-H19: 1.013
N4-H20: 1.013
C5-H21: 1.089
C5-H22: 1.092
C7-H23: 1.082
C8-H24: 1.082
C10-H25: 1.082
C11-H26: 1.081
C13-H27: 1.082
C14-H28: 1.082
N16-H29: 1.006
N16-H30: 1.006
C17-H31: 1.082
C18-H32: 1.081

angle: value (degrees)
N1-C2-C3: 176.7
C2-C3-N4: 110.9
C2-C3-C5: 108.2
C2-C3-C12: 110.3
N4-C3-C5: 107.0
N4-C3-C12: 109.7
C5-C3-C12: 110.7
C3-C5-C6: 113.7
C5-C6-C7: 121.2
C5-C6-C11: 121.5
C7-C6-C11: 117.3
C6-C7-C8: 119.2
C7-C8-N9: 123.8
C8-N9-C10: 116.6

### N#C[C@](N)(Cc1ccncc1)c1ccccc1

bond: length (Å)
N1#C2: 1.157
C2-C3: 1.483
C3-N4: 1.461
C3-C5: 1.550
C5-C6: 1.501
C6:C7: 1.391
C7:C8: 1.390
C8:N9: 1.335
N9:C10: 1.336
C10:C11: 1.389
C3-C12: 1.521
C12:C13: 1.392
C13:C14: 1.391
C14:C15: 1.389
C15:C16: 1.392
C16:C17: 1.389
C11:C6: 1.392
C17:C12: 1.395
N4-H18: 1.013
N4-H19: 1.012
C5-H20: 1.092
C5-H21: 1.089
C7-H22: 1.081
C8-H23: 1.082
C10-H24: 1.082
C11-H25: 1.082
C13-H26: 1.082
C14-H27: 1.081
C15-H28: 1.081
C16-H29: 1.081
C17-H30: 1.081

angle: value (degrees)
N1-C2-C3: 176.6
C2-C3-N4: 110.9
C2-C3-C5: 108.3
C2-C3-C12: 110.4
N4-C3-C5: 107.0
N4-C3-C12: 109.8
C5-C3-C12: 110.4
C3-C5-C6: 113.9
C5-C6-C7: 121.6
C5-C6-C11: 121.0
C7-C6-C11: 117.3
C6-C7-C8: 119.1
C7-C8-N9: 123.9
C8-N9-C10: 116.7

### N#C[C@](N)(Cl)C[C@@H]1CO1

bond: length (Å)
N1#C2: 1.156
C2-C3: 1.471
C3-N4: 1.409
C3-Cl5: 1.858
C3-C6: 1.530
C6-C7: 1.501
C7-C8: 1.461
C8-O9: 1.431
O9-C7: 1.436
N4-H10: 1.009
N4-H11: 1.010
C6-H12: 1.089
C6-H13: 1.090
C7-H14: 1.082
C8-H15: 1.082
C8-H16: 1.081

angle: value (degrees)
N1-C2-C3: 178.2
C2-C3-N4: 109.8
C2-C3-Cl5: 104.1
C2-C3-C6: 110.1
N4-C3-Cl5: 113.7
N4-C3-C6: 111.3
Cl5-C3-C6: 107.5
C3-C6-C7: 113.1
C6-C7-C8: 120.8
C6-C7-O9: 116.1
C8-C7-O9: 59.2
C7-C8-O9: 59.6
C8-O9-C7: 61.3

### N#C[C@](N)(Cl)CCF

bond: length (Å)
N1#C2: 1.156
C2-C3: 1.471
C3-N4: 1.410
C3-Cl5: 1.858
C3-C6: 1.530
C6-C7: 1.509
C7-F8: 1.394
N4-H9: 1.009
N4-H10: 1.009
C6-H11: 1.090
C6-H12: 1.090
C7-H13: 1.087
C7-H14: 1.088

angle: value (degrees)
N1-C2-C3: 178.4
C2-C3-N4: 109.4
C2-C3-Cl5: 104.0
C2-C3-C6: 109.6
N4-C3-Cl5: 113.6
N4-C3-C6: 112.2
Cl5-C3-C6: 107.7
C3-C6-C7: 115.1
C6-C7-F8: 110.6

### N#C[C@](N)(Cl)CS

bond: length (Å)
N1#C2: 1.156
C2-C3: 1.470
C3-N4: 1.408
C3-Cl5: 1.852
C3-C6: 1.531
C6-S7: 1.803
N4-H8: 1.012
N4-H9: 1.009
C6-H10: 1.089
C6-H11: 1.086
S7-H12: 1.338

angle: value (degrees)
N1-C2-C3: 178.1
C2-C3-N4: 110.0
C2-C3-Cl5: 104.6
C2-C3-C6: 109.4
N4-C3-Cl5: 113.8
N4-C3-C6: 111.6
Cl5-C3-C6: 107.2
C3-C6-S7: 113.8